Enthalpies of homolysis of N#CC=S (computed, isolated molecules, 298.15 K, machine-learned potential, ±0.016 eV)

| bond | radicals formed | enthalpy of homolysis (eV) |
| --- | --- | --- |
| C-C | [C]#N + [CH]=S | 4.719 |
| C-H | N#C[C]=S + [H] (hydrogen atom) | 3.835 |